Reaction enthalpies from bond strengths (computed, gas phase, 298.15 K, bond dissociation enthalpies in kcal/mol, machine-learned potential, ±0.5 kcal/mol):

COC(=N)CC(N)=O + hydrogen peroxide (OO) -> N=C(O)CC(N)=O + methyl hydroperoxide (COO): ΔH -3.1 kcal/mol
  broken: C-O in COC(=N)CC(N)=O 97.1, O-O in hydrogen peroxide (OO) 50.1
  formed: C-O in N=C(O)CC(N)=O 106.2, O-O in methyl hydroperoxide (COO) 44.1

NC1CC1C(F)(F)F + chlorine (ClCl) -> hydrogen chloride (Cl) + NC1C(Cl)C1C(F)(F)F: ΔH -24.8 kcal/mol
  broken: H-C in NC1CC1C(F)(F)F 111.2, Cl-Cl in chlorine (ClCl) 57.8
  formed: H-Cl in hydrogen chloride (Cl) 103.0, C-Cl in NC1C(Cl)C1C(F)(F)F 90.8

NC(=O)CC1CC1 + methane (C) -> CNC(=O)CC1CC1 + hydrogen ([H][H]): ΔH 16.9 kcal/mol
  broken: N-H in NC(=O)CC1CC1 111.5, C-H in methane (C) 104.7
  formed: N-C in CNC(=O)CC1CC1 95.2, H-H in hydrogen ([H][H]) 104.1